Geometry, computed (gas phase, Å, at the energy minimum):

26
C11H12O3
C 0.7806 -0.0962 4.2048
C -0.0170 1.5560 -3.3117
H 1.8294 2.1215 -4.1711
C -1.5093 -1.9573 1.8051
H 1.3471 0.6260 1.6275
C 0.5464 -0.0979 1.7001
H -2.3070 -2.6846 1.8537
C -0.0661 -0.5226 0.5203
H 1.8205 0.1771 4.0378
H 0.4621 3.1864 -4.5790
O 1.3577 0.8113 -0.8192
C -0.3067 -0.3688 -2.0395
C -1.1012 -1.4561 0.5749
C -0.8929 -1.5250 2.9726
C 0.7733 2.1591 -4.4295
C 0.1412 -0.5866 2.9367
C 0.4204 0.0475 -0.7670
H 0.7443 -0.8566 4.9826
H -1.3616 -0.1073 -1.9570
H -0.2087 -1.4421 -2.1896
O 0.2767 0.2417 -3.1730
O -0.8168 2.1257 -2.6189
H 0.6310 1.5814 -5.3397
H -1.2162 -1.9212 3.9265
H -1.5895 -1.7983 -0.3264
H 0.2620 0.7869 4.5792
SMILES: CC(=O)OCC(=O)c1cccc(C)c1

30
C13H14O3
C -1.9553 -0.1615 1.9688
C -4.3204 -1.6346 0.6454
O 3.8556 -1.0628 -1.2342
C 0.2326 0.3297 0.3307
C -0.7369 0.1974 2.5277
O 3.6837 1.1647 -0.9833
C 4.9714 0.4005 -2.7895
H -4.0055 -2.0127 1.6067
C 1.3702 0.5838 -0.5965
H 4.3296 0.8436 -3.5488
H -4.8471 -2.3441 0.0264
H 5.7199 1.1382 -2.5113
H -1.0692 -0.1131 -1.2982
C 4.1258 0.0470 -1.6075
C -3.3921 -0.6648 -0.0423
H 1.3069 0.7173 2.1640
C 0.3636 0.4430 1.7138
O 1.2446 0.5311 -1.7991
C -2.1033 -0.2822 0.5821
H -0.6433 0.2843 3.6008
C -0.9971 -0.0309 -0.2221
H 5.4413 -0.4947 -3.1799
H -3.3564 -0.7293 -1.1204
H -4.6378 0.4125 1.4410
H -5.4829 0.0875 -0.1393
C 2.7199 0.9262 0.0227
H -2.7976 -0.3509 2.6216
C -4.6980 -0.1902 0.5468
H 3.0347 0.1159 0.6799
H 2.6433 1.8493 0.5939
SMILES: CC(=O)OCC(=O)c1cccc(C2CC2)c1

23
C10H9FO3
C -3.0889 -3.0260 -1.2222
C 1.2772 1.6166 -0.3257
O -0.2645 -1.4097 0.9366
O -2.8666 -0.6926 -0.6690
H -2.7263 -3.6756 -0.4271
C 2.4823 2.7444 1.4324
H 0.5428 -0.7255 -1.9397
C 2.0611 2.6796 0.1107
C 0.9087 0.6092 0.5658
C 0.0705 -0.5533 0.1512
F 2.5065 1.7955 3.5747
C -0.3417 -0.6361 -1.3116
H 0.9565 1.5857 -1.3565
C -2.3923 -1.7084 -1.1016
H 1.0373 -0.1112 2.5897
C 2.1011 1.7313 2.2985
H -2.8561 -3.4964 -2.1735
H -4.1575 -2.8801 -1.1130
O -1.1159 -1.7936 -1.5485
C 1.3244 0.6659 1.8970
H -0.8946 0.2619 -1.5861
H 3.0912 3.5578 1.7975
H 2.3447 3.4606 -0.5794
SMILES: CC(=O)OCC(=O)c1cccc(F)c1

25
C10H11NO3
C 0.3293 0.2023 3.4925
C 0.8384 1.1747 -2.7990
H -0.1428 -2.1725 -4.6741
H 1.0332 1.4146 1.3918
O -0.4560 1.0431 2.7790
H 0.6429 0.1184 -4.6543
C -0.3965 0.0239 0.5899
C -0.0860 0.0911 -0.8659
C 0.5787 1.1787 -1.4328
C -0.4830 -0.9822 -1.6600
H 0.4578 -0.5233 5.4817
C -0.2915 -0.1078 4.8175
N -0.6755 -2.0296 -3.8329
O 1.3771 -0.2222 3.0847
C 0.4406 0.1085 -3.5911
H -0.7410 0.7832 5.2467
C -0.2248 -0.9862 -3.0275
H 1.3559 2.0084 -3.2515
C -0.0404 1.2349 1.4415
H -1.0814 -0.8398 4.6562
H -0.8360 -2.8936 -3.3430
H 0.8996 2.0151 -0.8299
H -0.5737 2.1109 1.0782
O -0.9273 -0.9417 1.0911
H -0.9976 -1.8091 -1.1888
SMILES: CC(=O)OCC(=O)c1cccc(N)c1

26
C11H10O5
C 0.2612 0.2132 -4.1892
C -1.8071 -2.9795 2.8367
H 0.6028 0.7837 3.5106
C 0.6975 1.0816 -0.3394
C 1.1412 2.0315 1.8294
C 0.1987 -0.0739 0.2612
C 0.1700 -0.1526 1.6451
C 1.1688 2.1353 0.4484
H -0.1753 -0.8999 -0.3224
O 0.7438 1.3346 -4.7156
H -0.8230 -0.0986 -2.3971
C 0.2165 0.0964 -2.6669
O -0.2620 -1.2989 2.2965
H 1.0062 1.9287 -3.9826
C -1.5176 -1.7651 2.0123
H -2.8013 -3.3416 2.6037
H 1.5071 2.8428 2.4413
C 0.7362 1.2343 -1.8182
H -1.0660 -3.7482 2.6286
O 1.1775 2.2598 -2.3152
H 0.7590 -0.8144 -2.4102
H -1.7346 -2.7280 3.8925
H 1.5488 3.0204 -0.0392
C 0.6363 0.8843 2.4356
O -2.2513 -1.2495 1.2193
O -0.1333 -0.6962 -4.8651
SMILES: CC(=O)Oc1cccc(C(=O)CC(=O)O)c1

35
C14H18O3
H 1.2397 0.2343 0.4778
H -0.8776 -0.5536 0.8700
C -1.7598 -3.0296 1.1448
H -4.1715 -2.2153 0.2814
H -3.6698 -0.8369 -0.7049
C -2.0413 -2.1203 -0.0519
H 2.7174 3.8782 -1.1624
H -1.0792 -3.4504 -1.4703
C 0.9145 3.1126 -2.0811
H -0.7907 -3.5221 1.0460
C 2.9786 1.9257 1.9125
C 1.9699 3.0983 -1.1729
H -0.8570 2.0919 -2.7632
H -2.2746 -2.3673 -2.1987
C 2.0646 2.0562 -0.2670
H -2.5247 -3.8033 1.2194
C 4.2977 1.9178 2.6212
O 1.8986 1.8417 2.4244
O -1.8325 0.0009 -2.0365
H 4.8940 1.0789 2.2685
H 4.8431 2.8301 2.3912
H 0.0436 -1.5865 -0.1913
H -3.3960 -0.8276 1.0434
O 3.1774 2.0450 0.5679
H 0.8330 3.9214 -2.7927
C 1.1341 1.0282 -0.2442
C -2.0482 -2.9690 -1.3223
C 0.0756 1.0514 -1.1507
H 4.1308 1.8375 3.6889
C -3.4017 -1.4538 0.1488
C -0.0290 2.0976 -2.0701
C -0.9208 -1.0757 -0.0918
H -1.7600 -2.4628 2.0773
H -2.7998 -3.7554 -1.2385
C -0.9783 -0.0179 -1.1732
SMILES: CC(=O)Oc1cccc(C(=O)CC(C)(C)C)c1